## Computed geometry and vibrations (gas phase, Å, at the energy minimum)

### COC[C@@H]1COC(=O)[C@@H]1CCl, C7H11ClO3

22
COC[C@@H]1COC(=O)[C@@H]1CCl C7H11ClO3
C -0.9387 -0.8047 1.6921
H 0.9568 2.8291 -0.8728
H 1.0459 -0.1251 -1.6738
H -1.0118 0.0598 2.3471
H -0.6396 -2.4012 -0.5528
O 0.6046 1.2179 0.3822
O 0.3756 -1.3585 1.8597
H -2.1048 -0.5981 -0.1297
C 0.9110 -1.6810 0.6651
H -1.6654 -1.5571 1.9973
C -0.7165 1.0046 -0.0581
H 2.0489 2.6232 0.5162
C -0.1199 -1.4467 -0.4276
H -1.4074 1.6644 0.4825
Cl -0.6781 -0.9644 -3.0403
H 0.4007 3.2430 0.7646
H -0.8079 1.2312 -1.1266
C -1.0819 -0.4414 0.2091
H 1.2523 -1.8479 -2.0237
O 2.0181 -2.1166 0.5405
C 0.5400 -1.0827 -1.7349
C 1.0183 2.5520 0.1838

Frequencies (harmonic, cm-1): 58, 66, 97, 124, 141, 178, 195, 230, 262, 297, 352, 419, 527, 562, 607, 709, 769, 776, 799, 897, 934, 959, 992, 1017, 1053, 1100, 1120, 1154, 1169, 1186, 1188, 1216, 1236, 1238, 1258, 1267, 1314, 1324, 1375, 1394, 1408, 1429, 1482, 1500, 1502, 1514, 1523, 1536, 1844, 2981, 3000, 3024, 3041, 3059, 3063, 3097, 3114, 3128, 3151, 3178
Zero-point energy: 473 kJ/mol
Entropy at 298.15 K (vibrations below 60 cm^-1 counted as 60): 442.2 J/(mol K)
Rotational constants (GHz): 1.076, 0.797, 0.618

### COC[C@@H]1COC(=O)[C@@H]1CF, C7H11FO3

22
COC[C@@H]1COC(=O)[C@@H]1CF C7H11FO3
F 0.4087 -0.2651 2.8670
C 0.4551 -1.0985 -0.0386
H 0.1020 3.0577 -1.4136
H 1.3219 2.8097 -0.1429
H -0.9168 -1.9389 1.3887
C 1.1885 0.2035 -0.2877
H 1.1796 -1.8271 0.3215
C -0.2492 -1.6110 -1.3014
H -0.4444 1.0590 1.6098
H 0.1897 -1.2211 -2.2161
H 1.9913 0.0395 -1.0179
C -1.9061 -0.7113 0.0007
H 1.6560 2.2887 -1.8096
C 0.8762 2.3898 -1.0494
O -2.9665 -0.2374 0.2881
H -1.5597 0.0882 2.5932
O 0.2666 1.1458 -0.7843
H 1.6497 0.5659 0.6387
H -0.2708 -2.6997 -1.3410
O -1.6035 -1.1389 -1.2421
C -0.7282 -0.9673 0.9227
C -0.6399 0.0686 2.0142

Frequencies (harmonic, cm-1): 59, 66, 101, 129, 151, 182, 198, 233, 301, 319, 368, 419, 532, 583, 617, 715, 776, 810, 903, 936, 972, 1012, 1020, 1054, 1068, 1120, 1132, 1166, 1184, 1188, 1202, 1229, 1240, 1253, 1266, 1285, 1326, 1356, 1389, 1409, 1427, 1430, 1483, 1501, 1513, 1523, 1527, 1538, 1843, 2981, 3000, 3022, 3042, 3058, 3063, 3090, 3097, 3130, 3150, 3150
Zero-point energy: 478 kJ/mol
Entropy at 298.15 K (vibrations below 60 cm^-1 counted as 60): 433.9 J/(mol K)
Rotational constants (GHz): 1.142, 1.073, 0.794

### COC[C@@H]1COC(=O)[C@@H]1CN, C7H13NO3

24
COC[C@@H]1COC(=O)[C@@H]1CN C7H13NO3
H -2.2528 1.2849 2.6015
H -0.5580 -0.8604 1.3499
C 0.1182 0.6471 -1.9675
H -0.0245 -3.2822 -2.4517
H 2.0606 2.0437 -0.4226
H -1.5759 -0.1552 3.3944
H 0.5463 -2.3674 -0.3421
O 0.2712 1.8811 -1.4385
C 1.0205 1.7980 -0.2094
H -1.1581 1.4659 3.9907
H -1.2765 0.5403 0.5363
H 1.8110 -0.4983 -1.4679
H 0.6039 2.5235 0.4815
O -0.2339 0.9534 2.2701
C 0.7965 -0.3772 -1.0749
C 0.1208 -1.7375 -1.1249
C -0.3961 0.1932 1.0954
C -1.3694 0.8785 3.1024
C 0.8629 0.3555 0.2649
H 1.7166 0.0454 0.8657
H -0.0408 -1.8063 -3.1441
O -0.4854 0.4549 -2.9862
H -0.9474 -1.6196 -0.9085
N 0.3902 -2.3614 -2.4146

Frequencies (harmonic, cm-1): 57, 89, 108, 117, 152, 190, 215, 238, 264, 319, 344, 353, 459, 470, 529, 652, 718, 752, 803, 879, 896, 952, 984, 1002, 1018, 1038, 1080, 1105, 1149, 1161, 1172, 1187, 1198, 1208, 1228, 1246, 1256, 1284, 1306, 1332, 1366, 1378, 1404, 1436, 1441, 1483, 1501, 1512, 1516, 1528, 1531, 1660, 1832, 2970, 2989, 3000, 3020, 3037, 3057, 3067, 3068, 3096, 3146, 3154, 3502, 3591
Zero-point energy: 543 kJ/mol
Entropy at 298.15 K (vibrations below 60 cm^-1 counted as 60): 439.0 J/(mol K)
Rotational constants (GHz): 1.717, 0.712, 0.581

### COC[C@@H]1COC(=O)[C@@H]1S, C6H10O3S

20
COC[C@@H]1COC(=O)[C@@H]1S C6H10O3S
S -2.5453 -0.3144 -0.2651
H -1.0773 -2.0249 -1.1355
O -0.2094 0.6982 -2.5631
H -3.3838 -0.7080 -1.2311
H 1.0503 -1.0161 -0.8037
O 1.5245 0.3442 1.3165
C 1.6612 0.5519 2.7053
H -0.5337 0.4647 1.3343
O -1.6610 -0.7563 -3.4580
H 2.6501 0.9665 2.8737
H 1.5652 -0.3896 3.2536
C -1.0386 -0.3658 -2.5146
C 0.3555 0.9540 -1.2654
C 0.2675 -0.2035 0.9940
H 0.1284 -1.1714 1.4904
C -1.0507 -0.9405 -1.1065
H -0.2179 1.7490 -0.7867
H 0.9069 1.2526 3.0743
C 0.2263 -0.3636 -0.5067
H 1.3819 1.2731 -1.4054

Frequencies (harmonic, cm-1): 62, 92, 102, 113, 181, 205, 226, 244, 275, 333, 343, 484, 517, 642, 688, 698, 790, 867, 899, 923, 978, 1003, 1071, 1078, 1126, 1164, 1172, 1191, 1201, 1226, 1235, 1246, 1277, 1295, 1330, 1367, 1411, 1441, 1484, 1501, 1512, 1523, 1529, 1843, 2700, 2981, 3002, 3019, 3055, 3060, 3068, 3130, 3149, 3162
Zero-point energy: 420 kJ/mol
Entropy at 298.15 K (vibrations below 60 cm^-1 counted as 60): 427.1 J/(mol K)
Rotational constants (GHz): 2.074, 0.702, 0.573